**Electron affinities of radicals (calculated, isolated molecules, 298.15 K, from a machine-learned potential, ±0.5 kcal/mol)**

radical,anion,electron affinity (kcal/mol)
CCC1CN(C[NH])CCO1,CCC1CN(C[NH-])CCO1,27.7